Reaction energies (calculated, gas phase, 298.15 K, machine-learned potential, ±0.8 kcal/mol):

reaction	type	ΔH (kcal/mol)	ΔG (kcal/mol)
Cc1ccc2cc(C(F)(F)F)oc2c1 + chlorine (ClCl) = Cc1cc2oc(C(F)(F)F)cc2cc1Cl + hydrogen chloride (Cl)	chlorination of the aromatic ring	-29.1	-27.9
Cc1ccc2cc(C(F)(F)F)oc2c1 + nitric acid (O[N+](=O)[O-]) = Cc1ccc2c([N+](=O)[O-])c(C(F)(F)F)oc2c1 + water (O)	nitration of the aromatic ring with nitric acid	-21.2	-19.4
Cc1ccc2cc(C)oc2c1 + chlorine (ClCl) = Cc1cc2ccc(C)c(Cl)c2o1 + hydrogen chloride (Cl)	chlorination of the aromatic ring	-28.7	-27.7
Cc1ccc2cc(C)oc2c1 + chlorine (ClCl) = Cc1ccc2cc(CCl)oc2c1 + hydrogen chloride (Cl)	chlorination of a saturated carbon	-25.3	-24.9
Cc1ccc2cc(C=O)oc2c1 + chlorine (ClCl) = O=Cc1cc2ccc(CCl)cc2o1 + hydrogen chloride (Cl)	chlorination of a saturated carbon	-26.7	-25.7
Cc1ccc2cc(C=O)oc2c1 + chlorine (ClCl) = Cc1ccc2c(Cl)c(C=O)oc2c1 + hydrogen chloride (Cl)	chlorination of the aromatic ring	-25.7	-25.3